**Calculated effects of one substituent (gas phase, 298.15 K, ±3 kJ/mol)**

**Bond dissociation enthalpy**

substituent,molecule,product,bond dissociation enthalpy (kJ/mol)
allyl,C=CCCC(=N)OCC(=O)O,C=CCCC(=N)O[CH]C(=O)O + [H],383.4
cyclobutyl,N=C(CC1CCC1)OCC(=O)O,N=C(CC1CCC1)O[CH]C(=O)O + [H],384.3
H,CC(=N)OCC(=O)O,CC(=N)O[CH]C(=O)O + [H],384.8
methoxymethyl,COCCC(=N)OCC(=O)O,COCCC(=N)O[CH]C(=O)O + [H],385.9
chloro,N=C(CCl)OCC(=O)O,N=C(CCl)O[CH]C(=O)O + [H],387.6
cyanomethyl,N#CCCC(=N)OCC(=O)O,N#CCCC(=N)O[CH]C(=O)O + [H],391.5

**Deprotonation enthalpy**

substituent,molecule,product,deprotonation enthalpy (kJ/mol)
nitro,O=C(OC[N+](=O)[O-])c1cccc(F)c1,O=C(O[CH-][N+](=O)[O-])c1cccc(F)c1,1456.1
formyl,O=CCOC(=O)c1cccc(F)c1,O=C[CH-]OC(=O)c1cccc(F)c1,1466.4
acetyl,CC(=O)COC(=O)c1cccc(F)c1,CC(=O)[CH-]OC(=O)c1cccc(F)c1,1480.5
carboxy,O=C(O)COC(=O)c1cccc(F)c1,O=C(O)[CH-]OC(=O)c1cccc(F)c1,1493.9
methylsulfonyl,CS(=O)(=O)COC(=O)c1cccc(F)c1,CS(=O)(=O)[CH-]OC(=O)c1cccc(F)c1,1495.5
cyano,N#CCOC(=O)c1cccc(F)c1,N#C[CH-]OC(=O)c1cccc(F)c1,1499.1
methoxycarbonyl,COC(=O)COC(=O)c1cccc(F)c1,COC(=O)[CH-]OC(=O)c1cccc(F)c1,1505.0
carbamoyl,NC(=O)COC(=O)c1cccc(F)c1,NC(=O)[CH-]OC(=O)c1cccc(F)c1,1517.7

**Loss of hydrogen from the alcohol**

substituent,molecule,product,reaction enthalpy (kJ/mol)
isopropenyl,C=C(C)C(O)C(=O)Cc1ccc(Cl)cc1,C=C(C)C(=O)C(=O)Cc1ccc(Cl)cc1 + [H][H],81.6
bromo,O=C(Cc1ccc(Cl)cc1)C(O)Br,O=C(Br)C(=O)Cc1ccc(Cl)cc1 + [H][H],82.9
cyanomethyl,N#CCC(O)C(=O)Cc1ccc(Cl)cc1,N#CCC(=O)C(=O)Cc1ccc(Cl)cc1 + [H][H],93.9
H,O=C(CO)Cc1ccc(Cl)cc1,O=CC(=O)Cc1ccc(Cl)cc1 + [H][H],97.7
silyl,O=C(Cc1ccc(Cl)cc1)C(O)[SiH3],O=C([SiH3])C(=O)Cc1ccc(Cl)cc1 + [H][H],103.4
methoxycarbonyl,COC(=O)C(O)C(=O)Cc1ccc(Cl)cc1,COC(=O)C(=O)C(=O)Cc1ccc(Cl)cc1 + [H][H],118.9